Bond dissociation enthalpies of CC(=O)c1ccc(-c2ccccc2)s1, calculated (isolated molecules, 298.15 K, ±2 kJ/mol)

bond: radicals formed | bond dissociation enthalpy (kJ/mol)
C-C: methyl radical, [CH3] + O=[C]c1ccc(-c2ccccc2)s1 | 355.7
C-H: [CH2]C(=O)c1ccc(-c2ccccc2)s1 + hydrogen atom, [H] | 404.3
C-C: acetyl radical, C[C]=O + [c]1ccc(-c2ccccc2)s1 | 436.7
C-H: CC(=O)c1ccc(-c2[c]cccc2)s1 + hydrogen atom, [H] | 471.0
C-H: CC(=O)c1ccc(-c2c[c]ccc2)s1 + hydrogen atom, [H] | 471.8
C-H: CC(=O)c1ccc(-c2cc[c]cc2)s1 + hydrogen atom, [H] | 473.3
C-H: CC(=O)c1c[c]c(-c2ccccc2)s1 + hydrogen atom, [H] | 481.5
C-H: CC(=O)c1[c]cc(-c2ccccc2)s1 + hydrogen atom, [H] | 481.5
C-C: CC(=O)c1cc[c]s1 + phenyl radical, [c]1ccccc1 | 515.8